Molecules relaxed and distorted, calculated positions (nm). Atoms in the order of the SMILES, hydrogens last

## C[S@](=O)/C=C(/O)CCCl

137.0 kJ/mol higher:
18
positions
C 0.1313 0.0856 -0.2259
S 0.0277 -0.0606 -0.1814
O -0.0447 -0.1020 -0.3020
C -0.0871 0.0267 -0.0804
C -0.1067 0.0007 0.0428
O -0.2005 0.0577 0.1287
C -0.0386 -0.1028 0.1256
C 0.0686 -0.0379 0.2372
Cl 0.1917 0.0548 0.1701
H 0.1738 0.1144 -0.1449
H 0.2004 0.0488 -0.3005
H 0.0602 0.1467 -0.2750
H -0.1463 0.0979 -0.1331
H -0.2433 0.1351 0.0701
H -0.0973 -0.1666 0.1840
H 0.0219 -0.1673 0.0654
H 0.1045 -0.1166 0.2989
H 0.0030 0.0246 0.2971

Relaxed:
18
positions
C 0.1255 0.0792 -0.2269
S 0.0283 -0.0643 -0.1802
O -0.0434 -0.1068 -0.3029
C -0.0874 0.0224 -0.0797
C -0.1057 -0.0055 0.0499
O -0.1973 0.0590 0.1271
C -0.0307 -0.1061 0.1307
C 0.0554 -0.0414 0.2379
Cl 0.1869 0.0557 0.1657
H 0.1723 0.1209 -0.1380
H 0.2007 0.0444 -0.2973
H 0.0597 0.1513 -0.2751
H -0.1483 0.0955 -0.1320
H -0.2432 0.1246 0.0740
H -0.1039 -0.1697 0.1810
H 0.0307 -0.1681 0.0660
H 0.1031 -0.1169 0.2996
H -0.0026 0.0258 0.3004

## CCCC(=O)OCC(C)C

Relaxed:
26
positions
C -0.0002 0.3780 -0.1216
C -0.1159 0.3106 -0.0492
C -0.0691 0.2048 0.0493
C -0.0100 0.0838 -0.0182
O -0.0248 0.0545 -0.1342
O 0.0605 0.0097 0.0692
C 0.1154 -0.1127 0.0173
C 0.0136 -0.2253 0.0170
C -0.0399 -0.2517 0.1570
C 0.0786 -0.3500 -0.0416
H -0.0362 0.4540 -0.1907
H 0.0569 0.3052 -0.1791
H 0.0672 0.4263 -0.0508
H -0.1740 0.3852 0.0051
H -0.1827 0.2642 -0.1218
H 0.0044 0.2446 0.1194
H -0.1525 0.1682 0.1099
H 0.1981 -0.1363 0.0841
H 0.1533 -0.0946 -0.0831
H -0.0687 -0.1949 -0.0481
H 0.0409 -0.2839 0.2231
H -0.1151 -0.3306 0.1552
H -0.0849 -0.1625 0.2000
H 0.1144 -0.3325 -0.1431
H 0.0076 -0.4325 -0.0446
H 0.1635 -0.3815 0.0195

37.3 kJ/mol higher:
26
positions
C -0.0008 0.3788 -0.1220
C -0.1151 0.3113 -0.0516
C -0.0693 0.2059 0.0478
C -0.0131 0.0861 -0.0175
O -0.0263 0.0550 -0.1334
O 0.0615 0.0095 0.0718
C 0.1130 -0.1156 0.0139
C 0.0122 -0.2256 0.0168
C -0.0426 -0.2479 0.1523
C 0.0817 -0.3502 -0.0424
H -0.0363 0.4542 -0.1943
H 0.0586 0.3027 -0.1803
H 0.0649 0.4259 -0.0513
H -0.1712 0.3889 0.0033
H -0.1791 0.2625 -0.1243
H 0.0027 0.2451 0.1169
H -0.1516 0.1690 0.1125
H 0.1978 -0.1378 0.0890
H 0.1532 -0.0933 -0.0822
H -0.0686 -0.1943 -0.0493
H 0.0395 -0.2825 0.2201
H -0.1174 -0.3300 0.1523
H -0.0827 -0.1658 0.2010
H 0.1165 -0.3341 -0.1428
H 0.0081 -0.4333 -0.0453
H 0.1641 -0.3829 0.0210

## N#CCN(C=O)CF

269.5 kJ/mol higher:
13
positions
N 0.0609 0.2718 0.1565
C 0.0788 0.1561 0.1270
C 0.0886 0.0250 0.0779
N -0.0199 -0.0289 -0.0081
C -0.0676 -0.1433 0.0397
O -0.0351 -0.2099 0.1353
C -0.0596 0.0286 -0.1337
F 0.0260 0.0093 -0.2273
H 0.1905 0.0324 0.0130
H 0.1187 -0.0621 0.1657
H -0.1649 -0.1878 -0.0330
H -0.1552 0.0003 -0.1619
H -0.0636 0.1669 -0.0994

Relaxed:
13
positions
N 0.0567 0.2614 0.1559
C 0.0741 0.1527 0.1204
C 0.0953 0.0163 0.0707
N -0.0196 -0.0301 -0.0045
C -0.0768 -0.1503 0.0297
O -0.0439 -0.2170 0.1245
C -0.0540 0.0347 -0.1254
F 0.0362 0.0029 -0.2259
H 0.1853 0.0146 0.0093
H 0.1086 -0.0518 0.1545
H -0.1580 -0.1782 -0.0388
H -0.1526 0.0018 -0.1574
H -0.0512 0.1428 -0.1131